Calculated positions (Å) and forces (eV/Å, ±0.009), one bond to hydrogen stretched or pressed. Atoms in the order of the SMILES, hydrogens last

molecule,bond,relaxed length (Å),length (Å),"force on H, away from its neighbour (eV/Å)",energy above the relaxed shape (eV)
C/N=C(\CCC#N)c1ccccc1,C4–H17,1.087,1.304,-4.021,0.535

## C/N=C(\CCC#N)c1ccccc1

atom,x (Å),y (Å),z (Å),Fx (eV/Å),Fy (eV/Å),Fz (eV/Å)
C1,0.910,2.097,-2.187,0.005,-0.049,-0.053
N2,0.115,0.946,-1.788,0.023,0.028,-0.031
C3,0.008,0.651,-0.550,0.079,0.211,-0.060
C4,0.679,1.420,0.565,0.728,3.146,-1.042
C5,1.982,0.721,0.979,0.039,0.207,-0.055
C6,2.657,1.441,2.058,-0.024,-0.028,-0.039
N7,3.166,2.033,2.910,0.022,0.021,0.040
C8,-0.789,-0.556,-0.192,0.004,-0.004,0.031
C9,-1.323,-1.355,-1.211,0.010,0.027,-0.007
C10,-2.061,-2.486,-0.906,-0.028,-0.029,-0.021
C11,-2.279,-2.850,0.421,0.007,-0.007,0.017
C12,-1.751,-2.069,1.440,-0.017,-0.016,-0.034
C13,-1.011,-0.930,1.135,0.008,0.028,0.017
H14,0.407,3.029,-1.919,-0.001,0.000,-0.005
H15,1.904,2.107,-1.735,-0.011,0.005,-0.019
H16,1.027,2.078,-3.266,-0.011,-0.010,-0.016
H17,0.944,2.636,0.177,-0.842,-3.717,1.285
H18,0.020,1.500,1.427,0.035,0.186,-0.044
H19,2.661,0.654,0.129,0.000,-0.009,0.002
H20,1.781,-0.297,1.311,-0.043,0.000,-0.010
H21,-1.147,-1.064,-2.235,0.004,0.005,0.002
H22,-2.469,-3.090,-1.706,0.013,0.015,0.027
H23,-2.853,-3.734,0.657,0.000,0.006,-0.002
H24,-1.914,-2.340,2.473,-0.003,-0.006,0.018
H25,-0.619,-0.339,1.950,0.001,-0.008,0.000